Calculated conformers (gas phase, atoms numbered as in the SMILES, hydrogens last, ±0.4 kJ/mol)

CN(C)[C@@H]1CCC[C@@H]1COCCCc1cc2ccccc2cn1

| conformer | shape | energy above the lowest (kJ/mol) |
| --- | --- | --- |
| 1 | C1-N2-C4-C5 -176°; C7-C8-C9-O10 62°; C8-C9-O10-C11 117°; C9-O10-C11-C12 -70°; O10-C11-C12-C13 -60° | 0.00 |
| 2 | C1-N2-C4-C5 -57°; C7-C8-C9-O10 58°; C8-C9-O10-C11 71°; C9-O10-C11-C12 172°; O10-C11-C12-C13 62° | 3.20 |
| 3 | C1-N2-C4-C5 -58°; C7-C8-C9-O10 66°; C8-C9-O10-C11 -177°; C9-O10-C11-C12 -81°; O10-C11-C12-C13 175° | 6.77 |
| 4 | C1-N2-C4-C5 -176°; C7-C8-C9-O10 -48°; C8-C9-O10-C11 174°; C9-O10-C11-C12 71°; O10-C11-C12-C13 168° | 7.65 |
| 5 | C1-N2-C4-C5 -58°; C7-C8-C9-O10 54°; C8-C9-O10-C11 59°; C9-O10-C11-C12 61°; O10-C11-C12-C13 177° | 9.96 |

CN(C)[C@@H]1CCC[C@H]1COCCCc1cc2ccccc2cn1

| conformer | shape | energy above the lowest (kJ/mol) |
| --- | --- | --- |
| 1 | C1-N2-C4-C5 -177°; C7-C8-C9-O10 -61°; C8-C9-O10-C11 -150°; C9-O10-C11-C12 84°; O10-C11-C12-C13 61° | 0.00 |
| 2 | C1-N2-C4-C5 -177°; C7-C8-C9-O10 -67°; C8-C9-O10-C11 -179°; C9-O10-C11-C12 -177°; O10-C11-C12-C13 -60° | 4.37 |
| 3 | C1-N2-C4-C5 71°; C7-C8-C9-O10 176°; C8-C9-O10-C11 77°; C9-O10-C11-C12 -177°; O10-C11-C12-C13 168° | 9.18 |
| 4 | C1-N2-C4-C5 172°; C7-C8-C9-O10 -63°; C8-C9-O10-C11 170°; C9-O10-C11-C12 67°; O10-C11-C12-C13 52° | 10.26 |
| 5 | C1-N2-C4-C5 58°; C7-C8-C9-O10 -177°; C8-C9-O10-C11 -175°; C9-O10-C11-C12 -74°; O10-C11-C12-C13 -50° | 10.80 |